Bond lengths and angles, computed (gas phase, atoms numbered as in the SMILES, hydrogens last)

**C=C[C@H](OC/C=C/CF)C(=C)C**

| bond | length (Å) |
| --- | --- |
| C1=C2 | 1.330 |
| C2-C3 | 1.500 |
| C3-O4 | 1.418 |
| O4-C5 | 1.419 |
| C5-C6 | 1.497 |
| C6=C7 | 1.332 |
| C7-C8 | 1.488 |
| C8-F9 | 1.392 |
| C3-C10 | 1.515 |
| C10=C11 | 1.334 |
| C10-C12 | 1.497 |

| angle | value (degrees) |
| --- | --- |
| C1-C2-C3 | 124.9 |
| C2-C3-O4 | 108.5 |
| C2-C3-C10 | 110.7 |
| O4-C3-C10 | 111.5 |
| C3-O4-C5 | 113.3 |
| O4-C5-C6 | 112.4 |
| C5-C6-C7 | 123.7 |
| C6-C7-C8 | 123.3 |
| C7-C8-F9 | 109.9 |
| C3-C10-C11 | 120.3 |
| C3-C10-C12 | 116.4 |
| C11-C10-C12 | 123.3 |

**C=C[C@H](OC/C=C\CF)C(=C)C**

| bond | length (Å) |
| --- | --- |
| C1=C2 | 1.330 |
| C2-C3 | 1.500 |
| C3-O4 | 1.420 |
| O4-C5 | 1.420 |
| C5-C6 | 1.499 |
| C6=C7 | 1.335 |
| C7-C8 | 1.490 |
| C8-F9 | 1.396 |
| C3-C10 | 1.515 |
| C10=C11 | 1.335 |
| C10-C12 | 1.498 |

| angle | value (degrees) |
| --- | --- |
| C1-C2-C3 | 125.0 |
| C2-C3-O4 | 108.6 |
| C2-C3-C10 | 110.7 |
| O4-C3-C10 | 111.4 |
| C3-O4-C5 | 112.9 |
| O4-C5-C6 | 111.0 |
| C5-C6-C7 | 127.2 |
| C6-C7-C8 | 126.4 |
| C7-C8-F9 | 108.6 |
| C3-C10-C11 | 120.3 |
| C3-C10-C12 | 116.5 |
| C11-C10-C12 | 123.2 |

**NCc1ccccc1S**

| bond | length (Å) |
| --- | --- |
| N1-C2 | 1.468 |
| C2-C3 | 1.502 |
| C3:C4 | 1.393 |
| C4:C5 | 1.390 |
| C5:C6 | 1.389 |
| C6:C7 | 1.389 |
| C7:C8 | 1.394 |
| C8-S9 | 1.767 |
| C8:C3 | 1.404 |

| angle | value (degrees) |
| --- | --- |
| N1-C2-C3 | 110.7 |
| C2-C3-C4 | 119.7 |
| C2-C3-C8 | 121.7 |
| C4-C3-C8 | 118.6 |
| C3-C4-C5 | 121.6 |
| C4-C5-C6 | 119.4 |
| C5-C6-C7 | 119.9 |
| C6-C7-C8 | 120.6 |
| C7-C8-S9 | 117.6 |
| C7-C8-C3 | 119.9 |
| S9-C8-C3 | 122.4 |

**CC(=O)Nc1c(N)cc(B(O)O)cc1O[C@](O)(C(C)=O)N(C)C**

| bond | length (Å) |
| --- | --- |
| C1-C2 | 1.508 |
| C2=O3 | 1.223 |
| C2-N4 | 1.357 |
| N4-C5 | 1.410 |
| C5:C6 | 1.404 |
| C6-N7 | 1.389 |
| C6:C8 | 1.399 |
| C8:C9 | 1.392 |
| C9-B10 | 1.563 |
| B10-O11 | 1.367 |
| B10-O12 | 1.362 |
| C9:C13 | 1.398 |
| C13:C14 | 1.383 |
| C14-O15 | 1.388 |
| O15-C16 | 1.416 |
| C16-O17 | 1.398 |
| C16-C18 | 1.549 |
| C18-C19 | 1.496 |
| C18=O20 | 1.211 |
| C16-N21 | 1.431 |
| N21-C22 | 1.457 |
| N21-C23 | 1.460 |
| C14:C5 | 1.400 |

| angle | value (degrees) |
| --- | --- |
| C1-C2-O3 | 121.8 |
| C1-C2-N4 | 114.7 |
| O3-C2-N4 | 123.5 |
| C2-N4-C5 | 126.7 |
| N4-C5-C6 | 122.5 |
| N4-C5-C14 | 118.2 |
| C6-C5-C14 | 119.2 |
| C5-C6-N7 | 120.5 |
| C5-C6-C8 | 118.2 |
| N7-C6-C8 | 121.1 |
| C6-C8-C9 | 122.7 |
| C8-C9-B10 | 122.6 |
| C8-C9-C13 | 118.2 |
| B10-C9-C13 | 119.2 |

**COC(=O)[C@H]1C[C@@H](Cc2ccccc2)CCC1=O**

| bond | length (Å) |
| --- | --- |
| C1-O2 | 1.432 |
| O2-C3 | 1.339 |
| C3=O4 | 1.203 |
| C3-C5 | 1.508 |
| C5-C6 | 1.531 |
| C6-C7 | 1.525 |
| C7-C8 | 1.532 |
| C8-C9 | 1.504 |
| C9:C10 | 1.396 |
| C10:C11 | 1.390 |
| C11:C12 | 1.392 |
| C12:C13 | 1.390 |
| C13:C14 | 1.392 |
| C7-C15 | 1.526 |
| C15-C16 | 1.531 |
| C16-C17 | 1.508 |
| C17=O18 | 1.209 |
| C17-C5 | 1.526 |
| C14:C9 | 1.394 |

| angle | value (degrees) |
| --- | --- |
| C1-O2-C3 | 114.3 |
| O2-C3-O4 | 124.1 |
| O2-C3-C5 | 111.0 |
| O4-C3-C5 | 124.9 |
| C3-C5-C6 | 112.2 |
| C3-C5-C17 | 109.3 |
| C6-C5-C17 | 109.6 |
| C5-C6-C7 | 111.7 |
| C6-C7-C8 | 111.4 |
| C6-C7-C15 | 110.1 |
| C8-C7-C15 | 110.6 |
| C7-C8-C9 | 113.3 |
| C8-C9-C10 | 120.3 |
| C8-C9-C14 | 121.2 |

**CSCC(=O)N(C)CC(C)=O**

| bond | length (Å) |
| --- | --- |
| C1-S2 | 1.802 |
| S2-C3 | 1.809 |
| C3-C4 | 1.512 |
| C4=O5 | 1.225 |
| C4-N6 | 1.362 |
| N6-C7 | 1.451 |
| N6-C8 | 1.441 |
| C8-C9 | 1.525 |
| C9-C10 | 1.501 |
| C9=O11 | 1.209 |

| angle | value (degrees) |
| --- | --- |
| C1-S2-C3 | 99.7 |
| S2-C3-C4 | 112.8 |
| C3-C4-O5 | 120.0 |
| C3-C4-N6 | 119.2 |
| O5-C4-N6 | 120.7 |
| C4-N6-C7 | 124.8 |
| C4-N6-C8 | 114.6 |
| C7-N6-C8 | 117.4 |
| N6-C8-C9 | 112.7 |
| C8-C9-C10 | 115.7 |
| C8-C9-O11 | 121.2 |
| C10-C9-O11 | 123.1 |